Computed tautomeric equilibria (isolated molecules, 298.15 K, from a machine-learned potential, ±1.5 kJ/mol):

tautomer A: tautomer B | ΔH (A to B) (kJ/mol) | ΔG (A to B) (kJ/mol) | B at equilibrium (%)
CC#CC(O)C=CO: CC#CC(O)CC=O | -32 | -33 | >99
CCc1c[nH]cn1: CCc1cnc[nH]1 | 4 | 3 | 21
O=NCCC1CCCC1: ON=CCC1CCCC1 | -66 | -65 | >99
CC(=O)C(O)=CC=O: CC(=O)C(=O)CC=O | 17 | 11 | 1
C=C(O)C(=O)C=CO: CC(=O)C(=O)CC=O | -3 | -13 | >99
CC(=O)C(=O)C=CO: CC(=O)C(=O)CC=O | 18 | 13 | <1
C=C(O)C(=O)CC=O: CC(=O)C(=O)CC=O | -23 | -27 | >99
CC=C(O)CBr: CCC(=O)CBr | -33 | -35 | >99
CCC(O)=CBr: CCC(=O)CBr | -30 | -33 | >99
OC(O)=Cc1ncon1: O=C(O)Cc1ncon1 | -49 | -54 | >99
O=C(O)C=C1N=CON1: O=C(O)Cc1ncon1 | -74 | -78 | >99